# Bond dissociation enthalpies, computed (gas phase, 298.15 K, from a machine-learned potential, ±2 kJ/mol)

## O=C1CC([N+](=O)[O-])CN1F

| bond | radicals formed | bond dissociation enthalpy (kJ/mol) |
| --- | --- | --- |
| C-N | O=C1C[CH]CN1F + O=[N+][O-] | 239 |
| F-N | O=C1CC([N+](=O)[O-])C[N]1 + fluorine atom, [F] | 287 |
| C-H | O=C1CC([N+](=O)[O-])[CH]N1F + hydrogen atom, [H] | 395 |
| C-H | O=C1C[C]([N+](=O)[O-])CN1F + hydrogen atom, [H] | 398 |
| C-H | O=C1[CH]C([N+](=O)[O-])CN1F + hydrogen atom, [H] | 405 |

## O=C1CC(c2ccccc2)CN1

| bond | radicals formed | bond dissociation enthalpy (kJ/mol) |
| --- | --- | --- |
| C-H | O=C1C[C](c2ccccc2)CN1 + hydrogen atom, [H] | 355 |
| C-H | O=C1CC(c2ccccc2)[CH]N1 + hydrogen atom, [H] | 388 |
| C-H | O=C1[CH]C(c2ccccc2)CN1 + hydrogen atom, [H] | 400 |
| C-C | O=C1C[CH]CN1 + phenyl radical, [c]1ccccc1 | 420 |
| N-H | O=C1CC(c2ccccc2)C[N]1 + hydrogen atom, [H] | 451 |
| C-H | O=C1CC(c2[c]cccc2)CN1 + hydrogen atom, [H] | 468 |
| C-H | O=C1CC(c2c[c]ccc2)CN1 + hydrogen atom, [H] | 471 |
| C-H | O=C1CC(c2cc[c]cc2)CN1 + hydrogen atom, [H] | 473 |